Heats of reaction (computed, isolated molecules, 298.15 K, ±3 kJ/mol)

reaction: type | ΔH (kJ/mol)
- C#Cc1cc(OC)ccn1 + ClCl (chlorine) → C#Cc1nccc(OC)c1Cl + Cl (hydrogen chloride): chlorination of the aromatic ring | -108
- C#Cc1cc(OC)ccn1 + ClCl (chlorine) → C#Cc1cc(OCCl)ccn1 + Cl (hydrogen chloride): chlorination of a saturated carbon | -122
- C#Cc1cc(OC)ccn1 + O[N+](=O)[O-] (nitric acid) → C#Cc1cc(OC)c([N+](=O)[O-])cn1 + O (water): nitration of the aromatic ring with nitric acid | -95
- C#Cc1cc(OC)ccn1 + [H][H] (hydrogen) → C=Cc1cc(OC)ccn1: hydrogenation of the C#C bond to C=C | -184
- C#Cc1cc(OC)ccn1 + O[N+](=O)[O-] (nitric acid) → C#Cc1nccc(OC)c1[N+](=O)[O-] + O (water): nitration of the aromatic ring with nitric acid | -88
- C#Cc1cc(OC)ccn1 + ClCl (chlorine) → C#Cc1cc(OC)c(Cl)cn1 + Cl (hydrogen chloride): chlorination of the aromatic ring | -112